# Proton affinities (calculated, gas phase, 298.15 K, ±2 kJ/mol)

## C=CSC(C=C)C(=C)C

ion formed,atom,proton affinity (kJ/mol)
C=C[SH+]C(C=C)C(=C)C,S,845.5

## OCC1CCCC(CO)N1

ion formed,atom,proton affinity (kJ/mol)
OCC1CCCC(CO)[NH2+]1,N,985.9

## C#CC1CCN(O)C(=O)C1

ion formed,atom,proton affinity (kJ/mol)
C#CC1CCN(O)C(=[OH+])C1,O,892.8

## COC(=O)NC(=S)NOC(F)(F)F

ion formed,atom,proton affinity (kJ/mol)
COC(=O)NC(=[SH+])NOC(F)(F)F,S,866.5
COC(=[OH+])NC(=S)NOC(F)(F)F,O,851.8

## CC(C)OC(=O)CC(F)(F)F

ion formed,atom,proton affinity (kJ/mol)
CC(C)OC(=[OH+])CC(F)(F)F,O,817.9
CC(C)[OH+]C(=O)CC(F)(F)F,O,748.1

## CN(C)CNC(=O)c1cccc(C2CC2)c1

ion formed,atom,proton affinity (kJ/mol)
C[NH+](C)CNC(=O)c1cccc(C2CC2)c1,N,991.2
CN(C)CNC(=[OH+])c1cccc(C2CC2)c1,O,930.1

## C=Cc1cccc(C(=O)CO)c1

ion formed,atom,proton affinity (kJ/mol)
C=Cc1cccc(C(=[OH+])CO)c1,O,830.9

## Oc1ccc2ccc(-c3ccccc3)cc2n1

ion formed,atom,proton affinity (kJ/mol)
Oc1ccc2ccc(-c3ccccc3)cc2[nH+]1,N,946.5
[OH2+]c1ccc2ccc(-c3ccccc3)cc2n1,O,756.0

## Cc1[nH]c2c(c1OCCP(C)C)C(Br)CCC2

ion formed,atom,proton affinity (kJ/mol)
Cc1[nH]c2c(c1OCC[PH+](C)C)C(Br)CCC2,P,1006.9
Cc1[nH]c2c(c1[OH+]CCP(C)C)C(Br)CCC2,O,895.5

## CC(=O)COC(=O)C(O)F

ion formed,atom,proton affinity (kJ/mol)
CC(=[OH+])COC(=O)C(O)F,O,811.2
CC(=O)COC(=[OH+])C(O)F,O,808.8

## CCC(C)(C)CC=O

ion formed,atom,proton affinity (kJ/mol)
CCC(C)(C)CC=[OH+],O,805.9